Computed bond dissociation enthalpies (gas phase, 298.15 K, some bonds left out, from a machine-learned potential, ±0.6 kcal/mol)

**O=NC(Cc1ccc(C(F)(F)F)cc1)C(=O)O**

bond,radicals formed,bond dissociation enthalpy (kcal/mol)
C-N,[N]=O + O=C(O)[CH]Cc1ccc(C(F)(F)F)cc1,30.1
C-C,O=N[CH]C(=O)O + [CH2]c1ccc(C(F)(F)F)cc1,45.9
C-C,O=N[CH]Cc1ccc(C(F)(F)F)cc1 + O=[C]O,58.8
C-H,O=N[C](Cc1ccc(C(F)(F)F)cc1)C(=O)O + [H] (hydrogen atom),68.2
C-H,O=NC([CH]c1ccc(C(F)(F)F)cc1)C(=O)O + [H] (hydrogen atom),90.7
C-O,O=[C]C(Cc1ccc(C(F)(F)F)cc1)N=O + [OH] (hydroxyl radical),106.8
C-C,O=NC(Cc1cc[c]cc1)C(=O)O + F[C](F)F,110.8
O-H,[O]C(=O)C(Cc1ccc(C(F)(F)F)cc1)N=O + [H] (hydrogen atom),111.5
C-H,O=NC(Cc1[c]cc(C(F)(F)F)cc1)C(=O)O + [H] (hydrogen atom),113.5
C-H,O=NC(Cc1c[c]c(C(F)(F)F)cc1)C(=O)O + [H] (hydrogen atom),114.1
C-F,O=NC(Cc1ccc([C](F)F)cc1)C(=O)O + [F] (fluorine atom),119.3

**O=[N+]([O-])C=CC[SiH3]**

bond,radicals formed,bond dissociation enthalpy (kcal/mol)
C-Si,[CH2]C=C[N+](=O)[O-] + [SiH3],71.6
C-N,O=[N+][O-] + [CH]=CC[SiH3],72.7
C-H,O=[N+]([O-])C=C[CH][SiH3] + [H] (hydrogen atom),85.4
Si-H,O=[N+]([O-])C=CC[SiH2] + [H] (hydrogen atom),92.2
C-C,[CH]=C[N+](=O)[O-] + [CH2][SiH3],103.0
C-H,O=[N+]([O-])C=[C]C[SiH3] + [H] (hydrogen atom),108.0
C-H,O=[N+]([O-])[C]=CC[SiH3] + [H] (hydrogen atom),117.1

**CCc1cc2ccc(OC(C)=O)cc2o1**

bond,radicals formed,bond dissociation enthalpy (kcal/mol)
C-O,CCc1cc2ccc([O])cc2o1 + C[C]=O (acetyl radical),71.8
C-C,[CH3] (methyl radical) + [CH2]c1cc2ccc(OC(C)=O)cc2o1,74.5
C-H,C[CH]c1cc2ccc(OC(C)=O)cc2o1 + [H] (hydrogen atom),84.4
C-C,CCc1cc2ccc(O[C]=O)cc2o1 + [CH3] (methyl radical),93.0
C-H,[CH2]C(=O)Oc1ccc2cc(CC)oc2c1 + [H] (hydrogen atom),98.6
C-O,CCc1cc2cc[c]cc2o1 + CC([O])=O,99.7
C-H,[CH2]Cc1cc2ccc(OC(C)=O)cc2o1 + [H] (hydrogen atom),102.4
C-C,[CH2]C (ethyl radical) + CC(=O)Oc1ccc2c[c]oc2c1,112.6
C-H,CCc1cc2[c]cc(OC(C)=O)cc2o1 + [H] (hydrogen atom),113.6
C-H,CCc1cc2c[c]c(OC(C)=O)cc2o1 + [H] (hydrogen atom),114.4
C-H,CCc1cc2ccc(OC(C)=O)[c]c2o1 + [H] (hydrogen atom),115.5
C-H,CCc1[c]c2ccc(OC(C)=O)cc2o1 + [H] (hydrogen atom),120.1

**CCCOC(=O)C(N)C1CC1**

bond,radicals formed,bond dissociation enthalpy (kcal/mol)
C-N,CCCOC(=O)[CH]C1CC1 + [NH2] (amino radical),77.5
C-H,CCCOC(=O)[C](N)C1CC1 + [H] (hydrogen atom),78.7
C-C,CCCOC(=O)[CH]N + [CH]1CC1,79.9
C-C,CCCO[C]=O + N[CH]C1CC1,85.2
C-C,[CH2]C (ethyl radical) + [CH2]OC(=O)C(N)C1CC1,89.5
C-C,[CH3] (methyl radical) + [CH2]COC(=O)C(N)C1CC1,91.0
C-H,CC[CH]OC(=O)C(N)C1CC1 + [H] (hydrogen atom),98.4
C-H,C[CH]COC(=O)C(N)C1CC1 + [H] (hydrogen atom),99.2
C-O,CCC[O] + NC([C]=O)C1CC1,100.0
N-H,CCCOC(=O)C([NH])C1CC1 + [H] (hydrogen atom),101.0
C-H,[CH2]CCOC(=O)C(N)C1CC1 + [H] (hydrogen atom),101.9
C-H,CCCOC(=O)C(N)[C]1CC1 + [H] (hydrogen atom),107.6
C-H,CCCOC(=O)C(N)C1[CH]C1 + [H] (hydrogen atom),109.1